# Enthalpies of homolysis of C=Cc1cocc1F (calculated, gas phase, 298.15 K, ±0.5 kcal/mol)

| bond | radicals formed | enthalpy of homolysis (kcal/mol) |
| --- | --- | --- |
| C-H | C=[C]c1cocc1F + [H] | 106.0 |
| C-H | [CH]=Cc1cocc1F + [H] | 112.4 |
| C-H | C=Cc1[c]occ1F + [H] | 119.8 |
| C-H | C=Cc1co[c]c1F + [H] | 121.8 |
| C-C | [CH]=C + Fc1[c]coc1 | 124.9 |
| C-F | C=Cc1[c]coc1 + [F] | 126.8 |